## Proton affinities of C[Si](C)(C)C(=N)CS, calculated (isolated molecules, 298.15 K, ±0.5 kcal/mol)

ion formed: atom | proton affinity (kcal/mol)
C[Si](C)(C)C(=[NH2+])CS: N | 231.2